# Conformers (calculated, isolated molecules, atoms numbered as in the SMILES, hydrogens last, ±0.1 kcal/mol)

## COc1cncc(B(O)O)n1

conformer	shape	energy above the lowest (kcal/mol)
1	C1-O2-C3-C4 180°; C6-C7-B8-O9 0°; C7-B8-O9-H17 180°; C7-B8-O10-H18 180°	0.00
2	C1-O2-C3-C4 -1°; C6-C7-B8-O9 2°; C7-B8-O9-H17 -179°; C7-B8-O10-H18 -180°	4.81

## COc1cncc([C@@H](S)OC[C@@H]2CCCC[C@@H]2F)c1

conformer	shape	energy above the lowest (kcal/mol)
1	C1-O2-C3-C4 178°; C6-C7-C8-S9 87°; C7-C8-S9-H26 42°; C7-C8-O10-C11 69°; C8-O10-C11-C12 179°; C11 on C12 equatorial; F18 on C17 axial	0.00
2	C1-O2-C3-C4 179°; C6-C7-C8-S9 -115°; C7-C8-S9-H26 48°; C7-C8-O10-C11 167°; C8-O10-C11-C12 -171°; C11 on C12 equatorial; F18 on C17 axial	0.18
3	C1-O2-C3-C4 0°; C6-C7-C8-S9 -115°; C7-C8-S9-H26 49°; C7-C8-O10-C11 165°; C8-O10-C11-C12 175°; C11 on C12 equatorial; F18 on C17 axial	1.40
4	C1-O2-C3-C4 0°; C6-C7-C8-S9 74°; C7-C8-S9-H26 48°; C7-C8-O10-C11 170°; C8-O10-C11-C12 -176°; C11 on C12 equatorial; F18 on C17 axial	2.70
5	C1-O2-C3-C4 180°; C6-C7-C8-S9 113°; C7-C8-S9-H26 -44°; C7-C8-O10-C11 76°; C8-O10-C11-C12 -178°; C11 on C12 equatorial; F18 on C17 axial	2.72

## COc1cncc([C@@H](S)OC[C@H]2CCCC[C@@H]2F)c1

conformer	shape	energy above the lowest (kcal/mol)
1	C1-O2-C3-C4 179°; C6-C7-C8-S9 76°; C7-C8-S9-H26 47°; C7-C8-O10-C11 166°; C8-O10-C11-C12 177°; C11 on C12 equatorial; F18 on C17 equatorial	0.00
2	C1-O2-C3-C4 1°; C6-C7-C8-S9 88°; C7-C8-S9-H26 44°; C7-C8-O10-C11 71°; C8-O10-C11-C12 179°; C11 on C12 equatorial; F18 on C17 equatorial	0.74
3	C1-O2-C3-C4 180°; C6-C7-C8-S9 82°; C7-C8-S9-H26 47°; C7-C8-O10-C11 173°; C8-O10-C11-C12 177°; C11 on C12 equatorial; F18 on C17 equatorial	1.00
4	C1-O2-C3-C4 179°; C6-C7-C8-S9 -98°; C7-C8-S9-H26 45°; C7-C8-O10-C11 75°; C8-O10-C11-C12 -177°; C11 on C12 equatorial; F18 on C17 equatorial	1.31
5	C1-O2-C3-C4 -1°; C6-C7-C8-S9 -77°; C7-C8-S9-H26 -177°; C7-C8-O10-C11 70°; C8-O10-C11-C12 177°; C11 on C12 equatorial; F18 on C17 equatorial	1.31